# Calculated electron affinities of radicals (gas phase, 298.15 K, machine-learned potential, ±0.02 eV)

| radical | anion | electron affinity (eV) |
| --- | --- | --- |
| CC(=O)[N]N1CCC(C)C1 | CC(=O)[N-]N1CCC(C)C1 | 1.674 |
| [CH2]C(=O)NN1CCC(C(C)(C)C)C1 | [CH2-]C(=O)NN1CCC(C(C)(C)C)C1 | 1.701 |
| [CH2]C(=O)NN1CCC(C)C1 | [CH2-]C(=O)NN1CCC(C)C1 | 1.705 |
| CC(=O)[N]N1CCC(Cc2ccccc2)C1 | CC(=O)[N-]N1CCC(Cc2ccccc2)C1 | 1.738 |
| CC(=O)NN1CC[C](C#N)C1 | CC(=O)NN1CC[C-](C#N)C1 | 1.754 |
| CC(=O)[N]N1CCC(C(C)(C)C)C1 | CC(=O)[N-]N1CCC(C(C)(C)C)C1 | 1.781 |
| [CH2]C(=O)NN1CCC(Cc2ccccc2)C1 | [CH2-]C(=O)NN1CCC(Cc2ccccc2)C1 | 1.807 |
| [CH2]C(=O)NN1CCC(C=O)C1 | [CH2-]C(=O)NN1CCC(C=O)C1 | 1.819 |
| CC(=O)[N]N1CCC(Br)C1 | CC(=O)[N-]N1CCC(Br)C1 | 1.946 |
| CC(=O)[N]N1CCC(Cl)C1 | CC(=O)[N-]N1CCC(Cl)C1 | 1.978 |
| [CH2]C(=O)NN1CCC(Cl)C1 | [CH2-]C(=O)NN1CCC(Cl)C1 | 1.979 |
| [CH2]C(=O)NN1CCC(C(F)(F)F)C1 | [CH2-]C(=O)NN1CCC(C(F)(F)F)C1 | 1.998 |
| [CH2]C(=O)NN1CCC(Br)C1 | [CH2-]C(=O)NN1CCC(Br)C1 | 2.003 |
| CC(=O)[N]N1CCC(C=O)C1 | CC(=O)[N-]N1CCC(C=O)C1 | 2.026 |
| CC(=O)NN1CC[C](C=O)C1 | CC(=O)NN1CC[C-](C=O)C1 | 2.036 |
| CC(=O)[N]N1CCC(C(F)(F)F)C1 | CC(=O)[N-]N1CCC(C(F)(F)F)C1 | 2.043 |
| [CH2]C(=O)NN1CCC(C#N)C1 | [CH2-]C(=O)NN1CCC(C#N)C1 | 2.123 |
| CC(=O)[N]N1CCC(C#N)C1 | CC(=O)[N-]N1CCC(C#N)C1 | 2.196 |